Computed dissociation curves (gas phase, molecules kept rigid in the shapes that they have in contact, zero with the same shapes far apart, ±0.1 kcal/mol)

**F[C@@H](Cl)CCl and acetylene (C#C), Cl···C**

{"distance_angstrom": 3.25, "interaction_energy_kcal_per_mol": -2.0}
{"distance_angstrom": 3.45, "interaction_energy_kcal_per_mol": -3.3}
{"distance_angstrom": 3.65, "interaction_energy_kcal_per_mol": -3.6}
{"distance_angstrom": 3.85, "interaction_energy_kcal_per_mol": -3.4}
{"distance_angstrom": 4.05, "interaction_energy_kcal_per_mol": -3.0}
{"distance_angstrom": 4.35, "interaction_energy_kcal_per_mol": -2.4}
{"distance_angstrom": 4.65, "interaction_energy_kcal_per_mol": -1.8}
{"distance_angstrom": 5.15, "interaction_energy_kcal_per_mol": -1.1}
{"distance_angstrom": 5.65, "interaction_energy_kcal_per_mol": -0.6}
{"distance_angstrom": 6.65, "interaction_energy_kcal_per_mol": -0.2}
{"distance_angstrom": 7.65, "interaction_energy_kcal_per_mol": -0.1}
{"distance_angstrom": 9.65, "interaction_energy_kcal_per_mol": 0.0}

**C[C@@H](F)CCO and chlorobenzene (Clc1ccccc1), O···C**

{"distance_angstrom": 2.86, "interaction_energy_kcal_per_mol": -2.6}
{"distance_angstrom": 3.06, "interaction_energy_kcal_per_mol": -4.4}
{"distance_angstrom": 3.26, "interaction_energy_kcal_per_mol": -4.8}
{"distance_angstrom": 3.46, "interaction_energy_kcal_per_mol": -4.6}
{"distance_angstrom": 3.66, "interaction_energy_kcal_per_mol": -4.1}
{"distance_angstrom": 3.96, "interaction_energy_kcal_per_mol": -3.3}
{"distance_angstrom": 4.26, "interaction_energy_kcal_per_mol": -2.5}
{"distance_angstrom": 4.76, "interaction_energy_kcal_per_mol": -1.6}
{"distance_angstrom": 5.26, "interaction_energy_kcal_per_mol": -1.1}
{"distance_angstrom": 6.26, "interaction_energy_kcal_per_mol": -0.5}
{"distance_angstrom": 7.26, "interaction_energy_kcal_per_mol": -0.3}
{"distance_angstrom": 9.26, "interaction_energy_kcal_per_mol": -0.1}

**C[C@@H](Cl)P(C)C and ethylene oxide (C1CO1), Cl···C**

{"distance_angstrom": 3.25, "interaction_energy_kcal_per_mol": -2.6}
{"distance_angstrom": 3.45, "interaction_energy_kcal_per_mol": -4.6}
{"distance_angstrom": 3.65, "interaction_energy_kcal_per_mol": -5.0}
{"distance_angstrom": 3.85, "interaction_energy_kcal_per_mol": -4.8}
{"distance_angstrom": 4.05, "interaction_energy_kcal_per_mol": -4.2}
{"distance_angstrom": 4.35, "interaction_energy_kcal_per_mol": -3.3}
{"distance_angstrom": 4.65, "interaction_energy_kcal_per_mol": -2.5}
{"distance_angstrom": 5.15, "interaction_energy_kcal_per_mol": -1.5}
{"distance_angstrom": 5.65, "interaction_energy_kcal_per_mol": -0.9}
{"distance_angstrom": 6.65, "interaction_energy_kcal_per_mol": -0.4}
{"distance_angstrom": 7.65, "interaction_energy_kcal_per_mol": -0.2}
{"distance_angstrom": 9.65, "interaction_energy_kcal_per_mol": -0.1}

**CC#C/C=C/N and hydrogen sulfide (S), C···S**

{"distance_angstrom": 3.37, "interaction_energy_kcal_per_mol": -2.0}
{"distance_angstrom": 3.57, "interaction_energy_kcal_per_mol": -3.4}
{"distance_angstrom": 3.77, "interaction_energy_kcal_per_mol": -3.7}
{"distance_angstrom": 3.97, "interaction_energy_kcal_per_mol": -3.5}
{"distance_angstrom": 4.17, "interaction_energy_kcal_per_mol": -3.1}
{"distance_angstrom": 4.47, "interaction_energy_kcal_per_mol": -2.4}
{"distance_angstrom": 4.77, "interaction_energy_kcal_per_mol": -1.8}
{"distance_angstrom": 5.27, "interaction_energy_kcal_per_mol": -1.1}
{"distance_angstrom": 5.77, "interaction_energy_kcal_per_mol": -0.7}
{"distance_angstrom": 6.77, "interaction_energy_kcal_per_mol": -0.3}
{"distance_angstrom": 7.77, "interaction_energy_kcal_per_mol": -0.1}
{"distance_angstrom": 9.77, "interaction_energy_kcal_per_mol": 0.0}

**C#CC[SiH2]C#C and ethylene (C=C), Si···C**

{"distance_angstrom": 3.48, "interaction_energy_kcal_per_mol": -1.4}
{"distance_angstrom": 3.68, "interaction_energy_kcal_per_mol": -2.4}
{"distance_angstrom": 3.88, "interaction_energy_kcal_per_mol": -2.7}
{"distance_angstrom": 4.08, "interaction_energy_kcal_per_mol": -2.5}
{"distance_angstrom": 4.28, "interaction_energy_kcal_per_mol": -2.2}
{"distance_angstrom": 4.58, "interaction_energy_kcal_per_mol": -1.7}
{"distance_angstrom": 4.88, "interaction_energy_kcal_per_mol": -1.3}
{"distance_angstrom": 5.38, "interaction_energy_kcal_per_mol": -0.7}
{"distance_angstrom": 5.88, "interaction_energy_kcal_per_mol": -0.4}
{"distance_angstrom": 6.88, "interaction_energy_kcal_per_mol": -0.2}
{"distance_angstrom": 7.88, "interaction_energy_kcal_per_mol": -0.1}
{"distance_angstrom": 9.88, "interaction_energy_kcal_per_mol": 0.0}

**methane (C) and chlorine (ClCl), C···Cl**

{"distance_angstrom": 2.92, "interaction_energy_kcal_per_mol": -0.1}
{"distance_angstrom": 3.12, "interaction_energy_kcal_per_mol": -0.9}
{"distance_angstrom": 3.32, "interaction_energy_kcal_per_mol": -1.1}
{"distance_angstrom": 3.52, "interaction_energy_kcal_per_mol": -1.0}
{"distance_angstrom": 3.72, "interaction_energy_kcal_per_mol": -0.8}
{"distance_angstrom": 4.02, "interaction_energy_kcal_per_mol": -0.6}
{"distance_angstrom": 4.32, "interaction_energy_kcal_per_mol": -0.4}
{"distance_angstrom": 4.82, "interaction_energy_kcal_per_mol": -0.2}
{"distance_angstrom": 5.32, "interaction_energy_kcal_per_mol": -0.1}
{"distance_angstrom": 6.32, "interaction_energy_kcal_per_mol": 0.0}
{"distance_angstrom": 7.32, "interaction_energy_kcal_per_mol": 0.0}
{"distance_angstrom": 9.32, "interaction_energy_kcal_per_mol": 0.0}